Bond lengths and angles (computed, gas phase, atoms numbered as in the SMILES, hydrogens last)

COC(O)(O)Cc1ccncc1

| bond | length (Å) |
| --- | --- |
| C1-O2 | 1.421 |
| O2-C3 | 1.392 |
| C3-O4 | 1.404 |
| C3-O5 | 1.389 |
| C3-C6 | 1.526 |
| C6-C7 | 1.500 |
| C7:C8 | 1.393 |
| C8:C9 | 1.388 |
| C9:N10 | 1.337 |
| N10:C11 | 1.334 |
| C11:C12 | 1.391 |
| C12:C7 | 1.393 |

| angle | value (degrees) |
| --- | --- |
| C1-O2-C3 | 114.8 |
| O2-C3-O4 | 111.3 |
| O2-C3-O5 | 112.1 |
| O2-C3-C6 | 106.4 |
| O4-C3-O5 | 105.7 |
| O4-C3-C6 | 112.5 |
| O5-C3-C6 | 108.8 |
| C3-C6-C7 | 112.5 |
| C6-C7-C8 | 121.9 |
| C6-C7-C12 | 121.0 |
| C8-C7-C12 | 117.1 |
| C7-C8-C9 | 119.2 |
| C8-C9-N10 | 124.0 |
| C9-N10-C11 | 116.6 |

CO[C@](O)(S)CC1CC1

| bond | length (Å) |
| --- | --- |
| C1-O2 | 1.423 |
| O2-C3 | 1.395 |
| C3-O4 | 1.399 |
| C3-S5 | 1.841 |
| C3-C6 | 1.524 |
| C6-C7 | 1.506 |
| C7-C8 | 1.498 |
| C8-C9 | 1.503 |
| C9-C7 | 1.514 |

| angle | value (degrees) |
| --- | --- |
| C1-O2-C3 | 115.8 |
| O2-C3-O4 | 112.6 |
| O2-C3-S5 | 108.6 |
| O2-C3-C6 | 105.9 |
| O4-C3-S5 | 106.8 |
| O4-C3-C6 | 111.8 |
| S5-C3-C6 | 111.3 |
| C3-C6-C7 | 112.3 |
| C6-C7-C8 | 119.1 |
| C6-C7-C9 | 119.8 |
| C8-C7-C9 | 59.9 |
| C7-C8-C9 | 60.6 |
| C8-C9-C7 | 59.5 |

CO[C@](O)(S)COC(C)=O

| bond | length (Å) |
| --- | --- |
| C1-O2 | 1.423 |
| O2-C3 | 1.387 |
| C3-O4 | 1.386 |
| C3-S5 | 1.844 |
| C3-C6 | 1.530 |
| C6-O7 | 1.439 |
| O7-C8 | 1.332 |
| C8-C9 | 1.496 |
| C8=O10 | 1.212 |

| angle | value (degrees) |
| --- | --- |
| C1-O2-C3 | 115.1 |
| O2-C3-O4 | 113.5 |
| O2-C3-S5 | 113.1 |
| O2-C3-C6 | 106.1 |
| O4-C3-S5 | 102.8 |
| O4-C3-C6 | 114.0 |
| S5-C3-C6 | 107.4 |
| C3-C6-O7 | 114.6 |
| C6-O7-C8 | 117.9 |
| O7-C8-C9 | 111.5 |
| O7-C8-O10 | 123.9 |
| C9-C8-O10 | 124.6 |